## Computed enthalpies of isomers of C14H16BNO2 (isolated molecules, 298.15 K, ±0.8 kcal/mol)

isomer: enthalpy above the lowest of these (kcal/mol)
- C=C[C@@H](C[C@@H](C=C)B(O)O)c1ccc(C#N)cc1: 32.7
- Cc1ccc(CNc2cccc(B(O)O)c2)cc1: 0.0